Computed bonds broken and formed (gas phase, 298.15 K, bond dissociation enthalpies in kJ/mol, ±3 kJ/mol):

Clc1ccc2ccc(-c3ccccc3)cc2n1 + F -> Fc1ccccc1 + Clc1ccc2ccccc2n1; broken C-C in Clc1ccc2ccc(-c3ccccc3)cc2n1 495, F-H in F 570; formed C-F in Fc1ccccc1 530, C-H in Clc1ccc2ccccc2n1 472; ΔH 1065 - 1002 = 63 kJ/mol

Clc1ccc2ccc(Cc3ccccc3)nc2c1 + CCl -> Cc1ccc2ccc(Cl)cc2n1 + ClCc1ccccc1; broken C-C in Clc1ccc2ccc(Cc3ccccc3)nc2c1 365, C-Cl in CCl 350; formed C-C in Cc1ccc2ccc(Cl)cc2n1 416, C-Cl in ClCc1ccccc1 300; ΔH 715 - 716 = -1 kJ/mol